Calculated positions (Å) and forces (eV/Å, ±0.009), distorted molecules. Atoms in the order of the SMILES, hydrogens last

C=C[C@@H](S)O/C=C\C#N

Energy above the relaxed shape: 3.103 eV

Positions:
C1 -0.754 -1.579 -1.687
C2 -1.068 -1.701 -0.513
C3 -0.871 -0.769 0.538
S4 -0.032 -1.381 1.943
O5 0.077 0.314 0.078
C6 0.379 1.324 0.991
C7 1.114 2.435 0.522
C8 1.461 2.419 -0.825
N9 1.843 2.500 -1.924
H10 0.085 -0.829 -2.072
H11 -1.078 -2.250 -2.522
H12 -1.858 -2.559 -0.270
H13 -1.694 -0.101 1.086
H14 0.910 -2.354 1.364
H15 -0.113 1.231 2.107
H16 1.202 2.998 1.290

Forces:
C1 4.858 1.642 -10.308
C2 -6.216 -3.459 6.381
C3 1.798 4.605 3.033
S4 1.650 -3.262 1.194
O5 -0.405 0.978 0.498
C6 -0.911 -0.019 -0.419
C7 -3.598 -7.525 -1.739
C8 1.240 1.119 -1.085
N9 -0.403 -0.241 0.498
H10 -2.181 -1.234 1.050
H11 0.260 0.425 1.182
H12 1.759 1.898 -0.136
H13 0.731 -2.023 -1.759
H14 -1.689 1.741 0.628
H15 1.585 0.375 -2.995
H16 1.523 4.977 3.977

Br[C@@H](CCc1ccccc1)[C@H]1CO1

Energy above the relaxed shape: 10.072 eV

Positions:
Br1 -2.546 1.771 -0.056
C2 -0.499 1.439 -0.184
C3 0.193 1.174 -1.296
C4 -0.237 -0.330 -1.938
C5 0.008 -1.397 -0.910
C6 1.537 -1.598 -0.633
C7 1.547 -2.690 0.078
C8 0.608 -3.314 1.013
C9 -0.581 -2.987 0.869
C10 -1.034 -1.993 -0.123
C11 -0.101 2.976 0.647
C12 -0.023 3.046 2.077
O13 0.971 2.882 1.284
H14 -0.460 0.881 0.541
H15 1.098 1.341 -1.102
H16 -0.086 1.902 -2.024
H17 0.363 -0.375 -2.775
H18 -1.401 -0.045 -2.178
H19 2.238 -1.111 -1.156
H20 2.696 -2.991 0.310
H21 0.695 -3.821 1.680
H22 -1.355 -3.655 1.166
H23 -1.968 -1.588 -0.309
H24 -0.546 3.727 -0.166
H25 0.116 4.079 2.487
H26 -0.240 2.227 2.718

Forces:
Br1 0.759 -0.568 -0.979
C2 -4.443 9.948 1.916
C3 -5.832 -3.486 -6.833
C4 -3.214 3.550 2.650
C5 0.618 1.257 0.746
C6 -9.067 -1.030 -0.404
C7 7.065 -3.392 5.385
C8 4.331 9.903 -13.915
C9 -9.562 3.106 -3.620
C10 5.582 0.035 -0.938
C11 -7.411 -2.144 -7.352
C12 -3.946 2.937 4.161
O13 11.856 -0.960 -2.125
H14 0.641 -6.444 7.308
H15 7.813 0.520 1.398
H16 -0.051 0.444 -1.085
H17 0.883 -0.643 -2.001
H18 2.808 -1.365 0.302
H19 2.549 1.392 -1.692
H20 -2.446 0.052 -0.392
H21 3.938 -11.246 12.929
H22 -0.709 0.079 1.452
H23 -1.982 -0.012 -0.068
H24 1.745 -0.547 2.175
H25 -1.345 -0.980 0.441
H26 -0.582 -0.403 0.543

C#CCN(C(=O)O)S(C)(=O)=O

Energy above the relaxed shape: 0.888 eV

Positions:
C1 1.669 -1.724 1.701
C2 1.610 -1.097 0.675
C3 1.527 -0.350 -0.581
N4 0.376 0.566 -0.637
C5 0.561 1.822 0.008
O6 1.604 2.081 0.534
O7 -0.463 2.661 -0.025
S8 -1.124 0.029 -0.940
C9 -1.761 -0.663 0.495
O10 -0.854 -1.190 -1.879
O11 -1.921 1.009 -1.470
H12 1.739 -2.268 2.611
H13 2.415 0.263 -0.703
H14 1.443 -1.032 -1.423
H15 -1.165 2.325 -0.613
H16 -1.864 0.181 1.171
H17 -2.734 -1.092 0.263
H18 -1.086 -1.412 0.898

Forces:
C1 -0.004 0.011 -0.001
C2 -0.031 0.030 -0.012
C3 -0.055 -0.265 -0.098
N4 0.131 1.248 0.676
C5 0.601 -0.004 0.159
O6 -0.057 0.093 -0.001
O7 -0.190 0.029 -0.030
S8 3.962 -10.381 -4.438
C9 -0.444 0.519 1.009
O10 -0.991 4.179 3.448
O11 -2.801 4.122 -0.998
H12 0.006 -0.006 0.001
H13 -0.065 0.065 0.024
H14 -0.098 0.027 0.013
H15 0.054 0.283 0.043
H16 -0.202 -0.122 0.470
H17 0.070 0.082 -0.109
H18 0.115 0.089 -0.156

CC#C/C=C/C=C/C=C\C(C)C

Energy above the relaxed shape: 1.911 eV

Positions:
C1 2.126 6.541 -0.426
C2 2.069 5.172 -0.019
C3 2.045 4.041 0.399
C4 2.075 2.579 0.803
C5 1.145 1.718 0.391
C6 1.213 0.256 0.816
C7 0.248 -0.522 0.378
C8 0.291 -1.958 0.912
C9 -0.602 -2.900 0.499
C10 -1.700 -2.850 -0.464
C11 -3.028 -3.176 0.168
C12 -1.451 -3.714 -1.679
H13 3.003 6.760 -0.860
H14 1.270 6.741 -1.083
H15 2.042 7.088 0.423
H16 2.817 2.330 1.655
H17 0.424 2.013 -0.313
H18 1.910 0.063 1.746
H19 -0.401 -0.228 -0.313
H20 1.017 -2.226 1.662
H21 -0.435 -3.913 0.954
H22 -1.744 -1.797 -0.818
H23 -3.159 -2.441 1.008
H24 -3.920 -3.071 -0.548
H25 -3.050 -4.203 0.608
H26 -0.488 -3.509 -2.240
H27 -1.399 -4.849 -1.205
H28 -2.287 -3.745 -2.421

Forces:
C1 -3.141 -1.657 -0.921
C2 0.172 -1.172 0.291
C3 0.170 -2.785 0.509
C4 0.984 2.948 1.415
C5 1.841 -2.410 1.112
C6 0.953 4.034 1.823
C7 3.124 -4.991 3.932
C8 -2.312 1.018 -1.925
C9 1.954 -1.378 1.794
C10 -0.352 1.856 -1.642
C11 -1.530 0.315 0.759
C12 0.654 -3.317 0.119
H13 2.988 0.796 -1.816
H14 0.401 0.243 0.065
H15 -0.396 2.077 2.429
H16 -1.195 0.251 -1.772
H17 -0.863 0.231 -0.806
H18 -1.324 -0.055 -2.275
H19 -2.656 1.061 -2.756
H20 0.184 0.207 -0.026
H21 -0.276 0.817 -0.377
H22 -0.226 -0.408 0.099
H23 -0.236 -0.797 -0.659
H24 1.406 -0.147 0.937
H25 0.067 0.720 -0.388
H26 -1.057 -0.209 0.847
H27 0.103 2.492 -1.514
H28 0.560 0.258 0.743